**Enthalpies of isomers (computed, gas phase, 298.15 K, ±0.009 eV)**

**C6H11ClO2S**

isomer: ΔH relative to the lowest isomer listed (eV)
- CO[C@H]1CC[C@@](Cl)(OC)S1: 0.000
- CO[C@H]1CC[C@](Cl)(OC)S1: 0.081

**C7H10ClF2NO2**

- O=C[C@]1(O)CCN[C@@H](Cl)[C@H]1C(F)F: 0.000
- O=C[C@]1(O)CCN[C@H](Cl)[C@@H]1C(F)F: 0.107
- O=C[C@]1(O)CCN[C@@H](Cl)[C@@H]1C(F)F: 0.143
- O=C[C@]1(O)CCN[C@H](Cl)[C@H]1C(F)F: 0.160